Distorted molecules, calculated positions (Å), displacements from the relaxed shape (Å), forces (kJ/mol/Å, ±0.9) and work on the way back, half of force times distance (kJ/mol). Atoms in the order of the SMILES, hydrogens last

## NCc1cc(-c2ccc([N+](=O)[O-])cc2)on1

atom x y z dx dy dz Fx Fy Fz work
N1 2.751 2.878 2.591 0.173 0.078 -0.108 -254.2 -771.7 155.9 60.5
C2 3.113 1.446 2.741 0.097 0.039 0.092 -505.5 96.2 -344.1 38.5
C3 2.205 0.674 1.587 -0.070 -0.014 0.015 397.9 102.5 37.7 14.4
C4 0.889 0.780 1.181 0.005 0.051 -0.109 -294.9 84.2 264.9 13.0
C5 0.776 -0.181 0.210 0.033 -0.073 -0.019 -98.2 55.9 -97.4 2.7
C6 -0.430 -0.639 -0.615 -0.026 -0.107 -0.051 78.2 1262.5 1325.2 102.4
C7 -0.224 -1.426 -1.451 0.046 0.110 0.076 95.7 -1315.2 -1354.4 121.6
C8 -1.370 -1.900 -2.269 -0.006 0.037 0.009 353.5 -305.0 -163.9 7.4
C9 -2.558 -1.346 -2.076 0.028 -0.022 -0.024 -2.1 172.1 200.5 4.3
N10 -3.624 -1.747 -2.860 0.123 -0.001 -0.016 -573.0 -129.3 -131.3 34.1
O11 -3.596 -2.629 -3.732 -0.015 0.013 -0.074 149.1 78.8 67.8 3.1
O12 -4.763 -1.258 -2.562 0.045 -0.083 0.077 192.9 -2.7 -14.0 -3.9
C13 -2.801 -0.357 -1.048 -0.051 -0.034 0.058 745.7 -89.0 19.2 16.9
C14 -1.586 0.106 -0.321 0.064 0.036 0.041 -513.5 -245.3 -277.2 26.5
O15 2.009 -0.641 -0.141 0.065 -0.024 -0.030 -120.5 66.0 41.6 5.3
N16 2.915 -0.032 0.704 0.002 0.068 -0.039 30.3 -27.6 144.7 3.7
H17 2.853 3.345 1.831 -0.043 0.051 -0.045 112.4 276.7 -601.5 -18.2
H18 2.958 3.348 3.322 -0.032 0.083 -0.174 160.5 384.9 576.0 36.7
H19 2.793 1.051 3.686 0.024 0.103 0.079 25.1 10.7 44.6 -2.6
H20 4.052 1.242 2.419 -0.034 -0.022 -0.060 291.4 -83.0 -25.4 3.3
H21 0.120 1.446 1.857 -0.016 0.144 0.052 169.5 -200.8 -223.0 21.6
H22 0.753 -1.925 -1.669 0.060 0.074 0.014 -95.7 64.5 41.7 0.2
H23 -1.272 -2.852 -3.073 0.012 -0.142 -0.047 -17.7 293.6 220.1 26.1
H24 -3.664 0.113 -1.034 0.055 -0.017 -0.065 -381.8 196.1 44.5 13.6
H25 -1.747 0.901 0.367 0.010 0.047 -0.006 55.2 24.8 47.7 -0.7

Sum of the work: 530.7 kJ/mol. Energy above the relaxed shape: 515.9 kJ/mol

## C#CC[C@@H]1C=C1N

atom x y z dx dy dz Fx Fy Fz work
C1 0.084 -2.899 -0.149 0.030 -0.044 0.034 -430.3 851.2 -92.3 26.8
C2 -0.486 -1.756 -0.301 0.046 0.052 0.009 338.2 -700.9 76.3 10.1
C3 -1.173 -0.526 -0.426 0.026 -0.015 0.004 -79.9 140.7 -143.2 2.4
C4 -0.664 0.493 0.523 -0.027 -0.009 -0.038 249.4 250.4 100.1 6.4
C5 -0.345 2.017 0.223 0.114 0.060 0.036 -245.0 15.3 -59.7 14.6
C6 0.680 1.238 0.220 0.065 0.011 -0.033 -178.7 -156.7 109.7 8.5
N7 2.013 1.021 0.330 0.049 -0.029 0.092 68.8 -128.8 -107.6 1.4
H8 0.566 -3.763 -0.121 0.014 0.023 -0.043 167.0 -301.3 18.3 2.7
H9 -1.092 -0.144 -1.474 -0.025 -0.017 -0.031 4.0 -23.3 64.5 0.9
H10 -2.229 -0.680 -0.261 0.042 -0.038 0.008 -45.0 -13.6 5.4 0.7
H11 -0.794 0.256 1.594 0.045 0.020 -0.005 -13.5 0.2 -56.9 0.2
H12 -0.938 2.947 0.051 0.006 0.042 -0.014 109.0 -93.6 28.4 1.8
H13 2.442 1.766 -0.189 -0.055 0.021 0.066 88.9 2.1 -7.9 2.7
H14 2.278 0.073 -0.054 0.013 -0.033 -0.118 -32.4 158.3 65.0 6.7

Sum of the work: 85.6 kJ/mol. Energy above the relaxed shape: 86.3 kJ/mol

## C=C/C=C(\C(N)=O)C(=O)C#N

atom x y z dx dy dz Fx Fy Fz work
C1 0.974 -2.348 1.951 0.178 -0.030 0.014 -404.9 769.6 -322.1 49.8
C2 0.275 -1.052 1.630 -0.130 0.031 0.045 426.6 -773.4 -678.8 55.0
C3 0.208 -0.694 0.112 -0.060 0.067 -0.072 -66.5 71.7 586.2 16.7
C4 -0.165 0.432 -0.497 -0.058 0.022 -0.101 69.6 310.1 690.5 33.5
C5 -0.366 1.725 0.398 0.062 0.086 -0.021 15.0 -477.0 -47.1 19.6
N6 -0.996 2.631 -0.228 0.034 -0.021 0.010 -259.3 682.4 339.7 9.9
O7 -0.176 1.633 1.576 -0.008 -0.060 -0.033 71.1 62.5 157.5 4.8
C8 -0.220 0.450 -1.802 -0.019 0.024 0.062 -325.3 558.9 -725.0 12.7
O9 -0.693 1.360 -2.680 -0.096 0.017 -0.123 145.2 -198.3 338.0 29.4
C10 0.124 -0.644 -2.461 -0.109 0.158 0.108 483.6 -1375.2 -998.2 188.9
N11 0.525 -1.789 -3.287 -0.036 -0.047 -0.128 -328.4 932.3 679.5 59.5
H12 1.000 -2.974 1.161 -0.017 0.097 -0.031 73.5 -231.0 -184.3 9.0
H13 0.867 -2.509 2.916 -0.041 0.087 -0.059 42.8 -154.4 417.9 19.9
H14 0.165 -0.398 2.302 -0.029 -0.077 -0.015 -121.0 474.3 481.0 20.1
H15 0.369 -1.500 -0.443 -0.116 0.088 0.041 77.0 -321.8 -229.7 23.3
H16 -1.330 3.539 0.385 -0.127 0.049 0.097 124.2 -308.6 -204.9 25.4
H17 -1.121 2.683 -1.170 0.011 0.052 0.068 -23.3 -22.0 -300.1 10.9

Sum of the work: 588.3 kJ/mol. Energy above the relaxed shape: 673.4 kJ/mol

## O=C(Nc1ccco1)NC1CCC1

atom x y z dx dy dz Fx Fy Fz work
O1 -1.931 1.945 -0.904 0.000 0.000 0.000 0.4 -0.2 -0.8 0.0
C2 -1.155 1.425 -0.127 0.000 0.000 0.000 -1.5 2.1 -0.4 0.0
N3 -0.683 2.131 0.983 0.000 0.000 0.000 -1.5 -3.6 -1.3 0.0
C4 0.399 1.738 1.749 0.000 0.000 0.000 1.0 -0.3 2.2 0.0
C5 0.503 0.915 2.824 0.000 0.000 0.000 1.8 1.6 -1.1 0.0
C6 1.896 0.850 3.148 0.000 0.000 0.000 -2.6 -0.4 -0.9 0.0
C7 2.525 1.646 2.251 0.000 0.000 0.000 -0.4 1.1 -0.8 0.0
O8 1.637 2.191 1.380 0.000 0.000 0.000 0.2 -1.0 1.0 0.0
N9 -0.717 0.142 -0.220 0.000 0.000 0.000 3.1 -2.4 2.0 0.0
C10 -1.026 -0.681 -1.354 0.000 0.000 0.000 -3.7 -3.7 -6.2 0.0
C11 0.051 -0.957 -2.427 0.000 0.000 0.000 13.1 -7.9 -1.5 0.0
C12 -0.529 -2.385 -2.542 0.000 0.000 0.000 220.5 -246.5 -36.7 0.0
C13 -1.137 -2.199 -1.134 0.000 0.000 0.000 7.9 -11.0 4.4 0.0
H14 -0.907 3.111 0.931 0.000 0.000 0.000 -0.1 1.3 0.3 0.0
H15 -0.320 0.433 3.320 0.000 0.000 0.000 -0.5 -0.4 0.2 0.0
H16 2.359 0.298 3.946 0.000 0.000 0.000 0.6 -0.1 0.6 0.0
H17 3.552 1.925 2.109 0.000 0.000 0.000 1.4 0.3 -0.2 0.0
H18 -0.015 -0.171 0.429 0.000 0.000 0.000 -0.2 -0.2 -0.7 0.0
H19 -1.926 -0.278 -1.811 0.000 0.000 0.000 0.4 0.9 0.8 0.0
H20 0.068 -0.321 -3.307 0.000 0.000 0.000 -0.2 -1.6 -1.9 0.0
H21 1.041 -0.976 -1.969 0.000 0.000 0.000 -1.1 1.6 0.1 0.0
H22 0.308 -3.368 -2.715 0.140 -0.164 -0.028 -249.1 286.2 45.9 41.5
H23 -1.305 -2.437 -3.303 0.000 0.000 0.000 12.3 -15.8 -3.3 0.0
H24 -0.431 -2.523 -0.367 0.000 0.000 0.000 -1.8 1.4 0.2 0.0
H25 -2.117 -2.616 -0.919 0.000 0.000 0.000 -0.1 -1.5 -1.5 0.0

Sum of the work: 41.5 kJ/mol. Energy above the relaxed shape: 51.0 kJ/mol

## CC#CCC(=O)/C=C(/O)c1ccc(OC)cc1

atom x y z dx dy dz Fx Fy Fz work
C1 4.179 1.439 3.914 -0.017 0.030 -0.102 65.8 -120.5 395.5 22.5
C2 3.633 0.316 3.229 0.000 0.000 0.000 -37.9 -42.7 -91.3 0.0
C3 3.171 -0.589 2.580 0.000 0.000 0.000 -4.2 -10.4 -4.3 0.0
C4 2.585 -1.657 1.775 0.000 0.000 0.000 0.3 -4.3 4.8 0.0
C5 1.356 -1.214 0.976 0.000 0.000 0.000 -0.4 0.1 -0.7 0.0
O6 1.268 -1.523 -0.198 0.000 0.000 0.000 0.9 0.9 2.1 0.0
C7 0.349 -0.483 1.747 0.000 0.000 0.000 0.5 -1.1 -2.8 0.0
C8 -0.852 -0.061 1.299 0.000 0.000 0.000 -0.5 1.3 -1.0 0.0
O9 -1.711 0.428 2.233 0.000 0.000 0.000 -0.3 0.1 0.2 0.0
C10 -1.369 -0.060 -0.080 0.000 0.000 0.000 -1.2 -1.5 1.9 0.0
C11 -2.675 -0.502 -0.329 0.000 0.000 0.000 -1.0 0.1 1.6 0.0
C12 -3.205 -0.465 -1.605 0.000 0.000 0.000 1.6 0.8 -1.5 0.0
C13 -2.439 0.031 -2.661 0.000 0.000 0.000 -1.0 -0.6 -2.7 0.0
O14 -3.041 0.030 -3.876 0.000 0.000 0.000 1.3 0.4 4.7 0.0
C15 -2.284 0.515 -4.969 0.000 0.000 0.000 -0.6 -1.0 -1.0 0.0
C16 -1.142 0.485 -2.426 0.000 0.000 0.000 -3.8 -0.6 -1.2 0.0
C17 -0.618 0.431 -1.141 0.000 0.000 0.000 3.1 1.2 0.2 0.0
H18 5.148 1.734 3.600 0.000 0.000 0.000 68.3 33.7 -65.4 0.0
H19 4.363 1.099 5.046 0.000 0.000 0.000 -32.7 66.3 -208.3 0.0
H20 3.520 2.262 4.025 0.000 0.000 0.000 -59.7 76.6 -31.7 0.0
H21 3.304 -2.053 1.061 0.000 0.000 0.000 -0.3 0.9 1.3 0.0
H22 2.275 -2.479 2.426 0.000 0.000 0.000 -0.7 -0.4 -1.4 0.0
H23 0.558 -0.323 2.795 0.000 0.000 0.000 0.2 0.2 2.1 0.0
H24 -2.448 0.844 1.777 0.000 0.000 0.000 0.6 -0.3 0.2 0.0
H25 -3.269 -0.907 0.481 0.000 0.000 0.000 0.1 -0.1 -0.3 0.0
H26 -4.204 -0.821 -1.809 0.000 0.000 0.000 -0.7 -0.6 -0.3 0.0
H27 -2.925 0.423 -5.839 0.000 0.000 0.000 -0.3 0.3 -0.6 0.0
H28 -2.013 1.562 -4.826 0.000 0.000 0.000 0.5 0.7 -0.1 0.0
H29 -1.381 -0.079 -5.117 0.000 0.000 0.000 0.8 -0.1 0.0 0.0
H30 -0.534 0.875 -3.227 0.000 0.000 0.000 0.6 0.2 -0.1 0.0
H31 0.390 0.774 -0.964 0.000 0.000 0.000 0.3 0.3 -0.1 0.0

Sum of the work: 22.5 kJ/mol. Energy above the relaxed shape: 24.9 kJ/mol